# Bond dissociation enthalpy by substituent, calculated (gas phase, 298.15 K, ±0.6 kcal/mol)

substituent	molecule	product	bond dissociation enthalpy (kcal/mol)
dimethylphosphoryl	CC(=O)Nc1cccnc1P(C)(C)=O	CC(=O)Nc1c[c]cnc1P(C)(C)=O + [H]	112.8
methoxycarbonyl	COC(=O)c1ncccc1NC(C)=O	COC(=O)c1nc[c]cc1NC(C)=O + [H]	113.0
H	CC(=O)Nc1cccnc1	CC(=O)Nc1c[c]cnc1 + [H]	113.0
hydroxymethyl	CC(=O)Nc1cccnc1CO	CC(=O)Nc1c[c]cnc1CO + [H]	113.2
4-chlorophenyl	CC(=O)Nc1cccnc1-c1ccc(Cl)cc1	CC(=O)Nc1c[c]cnc1-c1ccc(Cl)cc1 + [H]	113.3
ethynyl	C#Cc1ncccc1NC(C)=O	C#Cc1nc[c]cc1NC(C)=O + [H]	113.3
trifluoromethyl	CC(=O)Nc1cccnc1C(F)(F)F	CC(=O)Nc1c[c]cnc1C(F)(F)F + [H]	113.4
cyano	CC(=O)Nc1cccnc1C#N	CC(=O)Nc1c[c]cnc1C#N + [H]	113.5
methylsulfonyl	CC(=O)Nc1cccnc1S(C)(=O)=O	CC(=O)Nc1c[c]cnc1S(C)(=O)=O + [H]	113.5
mercapto	CC(=O)Nc1cccnc1S	CC(=O)Nc1c[c]cnc1S + [H]	113.8
diazomethyl	CC(=O)Nc1cccnc1C=[N+]=[N-]	CC(=O)Nc1c[c]cnc1C=[N+]=[N-] + [H]	113.9
nitrooxy	CC(=O)Nc1cccnc1O[N+](=O)[O-]	CC(=O)Nc1c[c]cnc1O[N+](=O)[O-] + [H]	114.0
acetoxy	CC(=O)Nc1cccnc1OC(C)=O	CC(=O)Nc1c[c]cnc1OC(C)=O + [H]	114.0
nitrosooxy	CC(=O)Nc1cccnc1ON=O	CC(=O)Nc1c[c]cnc1ON=O + [H]	114.1
nitroamino	CC(=O)Nc1cccnc1N[N+](=O)[O-]	CC(=O)Nc1c[c]cnc1N[N+](=O)[O-] + [H]	114.1
methoxy	COc1ncccc1NC(C)=O	COc1nc[c]cc1NC(C)=O + [H]	114.3
hydroxy	CC(=O)Nc1cccnc1O	CC(=O)Nc1c[c]cnc1O + [H]	114.4
fluoro	CC(=O)Nc1cccnc1F	CC(=O)Nc1c[c]cnc1F + [H]	114.4
amino	CC(=O)Nc1cccnc1N	CC(=O)Nc1c[c]cnc1N + [H]	114.4
hydroperoxy	CC(=O)Nc1cccnc1OO	CC(=O)Nc1c[c]cnc1OO + [H]	114.9
sulfooxy	CC(=O)Nc1cccnc1OS(=O)(=O)O	CC(=O)Nc1c[c]cnc1OS(=O)(=O)O + [H]	115.1

substituent	molecule	product	bond dissociation enthalpy (kcal/mol)
isopropyl	C#Cc1cccnc1C(C)C	C#Cc1[c]ccnc1C(C)C + [H]	113.0
4-aminophenyl	C#Cc1cccnc1-c1ccc(N)cc1	C#Cc1[c]ccnc1-c1ccc(N)cc1 + [H]	113.1
benzyl	C#Cc1cccnc1Cc1ccccc1	C#Cc1[c]ccnc1Cc1ccccc1 + [H]	113.2
dimethylphosphoryl	C#Cc1cccnc1P(C)(C)=O	C#Cc1[c]ccnc1P(C)(C)=O + [H]	113.3
2-hydroxyethyl	C#Cc1cccnc1CCO	C#Cc1[c]ccnc1CCO + [H]	113.3
H	C#Cc1cccnc1	C#Cc1[c]ccnc1 + [H]	113.3
amino	C#Cc1cccnc1N	C#Cc1[c]ccnc1N + [H]	113.3
dimethoxyphosphoryl	C#Cc1cccnc1P(=O)(OC)OC	C#Cc1[c]ccnc1P(=O)(OC)OC + [H]	113.4
4-pyridyl	C#Cc1cccnc1-c1ccncc1	C#Cc1[c]ccnc1-c1ccncc1 + [H]	113.5
mercapto	C#Cc1cccnc1S	C#Cc1[c]ccnc1S + [H]	113.5
methylsulfinyl	C#Cc1cccnc1S(C)=O	C#Cc1[c]ccnc1S(C)=O + [H]	113.6
acetamido	C#Cc1cccnc1NC(C)=O	C#Cc1[c]ccnc1NC(C)=O + [H]	113.6
ethynyl	C#Cc1cccnc1C#C	C#Cc1[c]ccnc1C#C + [H]	113.6
methoxy	C#Cc1cccnc1OC	C#Cc1[c]ccnc1OC + [H]	113.7
nitrosooxy	C#Cc1cccnc1ON=O	C#Cc1[c]ccnc1ON=O + [H]	113.8
azido	C#Cc1cccnc1N=[N+]=[N-]	C#Cc1[c]ccnc1N=[N+]=[N-] + [H]	114.0
peroxycarboxy	C#Cc1cccnc1C(=O)OO	C#Cc1[c]ccnc1C(=O)OO + [H]	114.1
dihydroxyboryl	C#Cc1cccnc1B(O)O	C#Cc1[c]ccnc1B(O)O + [H]	114.1
cyano	C#Cc1cccnc1C#N	C#Cc1[c]ccnc1C#N + [H]	114.2
carboxy	C#Cc1cccnc1C(=O)O	C#Cc1[c]ccnc1C(=O)O + [H]	114.2
methylsulfonyloxy	C#Cc1cccnc1OS(C)(=O)=O	C#Cc1[c]ccnc1OS(C)(=O)=O + [H]	114.2
nitrooxy	C#Cc1cccnc1O[N+](=O)[O-]	C#Cc1[c]ccnc1O[N+](=O)[O-] + [H]	114.3

substituent	molecule	product	bond dissociation enthalpy (kcal/mol)
mercapto	N#CCC(O)S	N#CC[C](O)S + [H]	92.7
2-oxopropyl	CC(=O)CC(O)CC#N	CC(=O)C[C](O)CC#N + [H]	94.2
allyl	C=CCC(O)CC#N	C=CC[C](O)CC#N + [H]	94.9
benzyl	N#CCC(O)Cc1ccccc1	N#CC[C](O)Cc1ccccc1 + [H]	95.2
propargyl	C#CCC(O)CC#N	C#CC[C](O)CC#N + [H]	95.7
cyanomethyl	N#CCC(O)CC#N	N#CC[C](O)CC#N + [H]	96.3
H	N#CCCO	N#CC[CH]O + [H]	96.5
methoxy	COC(O)CC#N	CO[C](O)CC#N + [H]	97.5